# Heats of reaction (calculated, isolated molecules, 298.15 K, ±0.02 to 0.05 eV)

reaction	reaction enthalpy (eV)	Gibbs energy of reaction (eV)	log10 K
O=NC(CCl)c1ccc(Cl)s1 + hydrogen chloride, Cl → O=NC(CCl)c1cccs1 + chlorine, ClCl	1.079	1.060	-17.9
O=NC(CCl)c1sccc1Cl + hydrogen chloride, Cl → O=NC(CCl)c1cccs1 + chlorine, ClCl	1.187	1.162	-19.6
O=NC(Cl)(CCl)c1cccs1 + hydrogen chloride, Cl → O=NC(CCl)c1cccs1 + chlorine, ClCl	1.125	1.072	-18.1
O=NC(c1cccs1)C(Cl)Cl + hydrogen chloride, Cl → O=NC(CCl)c1cccs1 + chlorine, ClCl	1.084	1.046	-17.7
2-methylthiophene, Cc1cccs1 + O=NCCCl → O=NC(CCl)c1cccs1 + methane, C	-0.177	-0.068	1.1
O=NC(CO)c1cccs1 + hydrogen chloride, Cl → O=NC(CCl)c1cccs1 + water, O	-0.209	-0.252	4.3
O=NC(CCl)c1ccc([N+](=O)[O-])s1 + water, O → O=NC(CCl)c1cccs1 + nitric acid, O[N+](=O)[O-]	1.088	1.026	-17.3
C=C(N=O)c1cccs1 + hydrogen chloride, Cl → O=NC(CCl)c1cccs1	-0.388	0.037	-0.6
CCF + O=NCCC(F)(F)F → O=NC(CF)CC(F)(F)F + methane, C	-0.066	0.032	-0.5
O=NC(Cl)(CF)CC(F)(F)F + hydrogen chloride, Cl → O=NC(CF)CC(F)(F)F + chlorine, ClCl	1.133	1.081	-18.3
CCC(CF)N=O + fluoroform, FC(F)F → O=NC(CF)CC(F)(F)F + methane, C	-0.310	-0.217	3.7
O=NC(CF)C(Cl)C(F)(F)F + hydrogen chloride, Cl → O=NC(CF)CC(F)(F)F + chlorine, ClCl	0.935	0.899	-15.2
O=NC(CF)Cc1ccc(Cl)c([N+](=O)[O-])c1 + water, O → O=NC(CF)Cc1ccc(Cl)cc1 + nitric acid, O[N+](=O)[O-]	0.985	0.929	-15.7
O=NC(CF)C(Cl)c1ccc(Cl)cc1 + hydrogen chloride, Cl → O=NC(CF)Cc1ccc(Cl)cc1 + chlorine, ClCl	1.178	1.157	-19.6
CC(CF)N=O + Cc1ccc(Cl)cc1 → O=NC(CF)Cc1ccc(Cl)cc1 + methane, C	-0.085	0.069	-1.2
O=NC(CF)Cc1ccc(Cl)cc1Cl + hydrogen chloride, Cl → O=NC(CF)Cc1ccc(Cl)cc1 + chlorine, ClCl	1.276	1.239	-20.9
O=NC(CF)Cc1ccc(Cl)cc1[N+](=O)[O-] + water, O → O=NC(CF)Cc1ccc(Cl)cc1 + nitric acid, O[N+](=O)[O-]	1.175	1.085	-18.3
CC(Cc1ccc(Cl)cc1)N=O + fluoromethane, CF → O=NC(CF)Cc1ccc(Cl)cc1 + methane, C	-0.156	-0.076	1.3
O=NC(Cl)(CF)Cc1ccc(Cl)cc1 + hydrogen chloride, Cl → O=NC(CF)Cc1ccc(Cl)cc1 + chlorine, ClCl	1.291	1.248	-21.1
O=NC(CF)Cc1ccc(Cl)c(Cl)c1 + hydrogen chloride, Cl → O=NC(CF)Cc1ccc(Cl)cc1 + chlorine, ClCl	1.215	1.181	-20.0
O=NC(CO)CC(Cl)C(=O)O + hydrogen chloride, Cl → O=NC(CO)CCC(=O)O + chlorine, ClCl	1.064	1.043	-17.6
O=CC(CCC(=O)O)N=O + hydrogen, [H][H] → O=NC(CO)CCC(=O)O	-0.875	-0.472	8.0
CCC(CO)N=O + carbon dioxide, O=C=O → O=NC(CO)CCC(=O)O	0.261	0.750	-12.7
CNC(=O)CCC(CO)N=O + water, O → O=NC(CO)CCC(=O)O + methylamine, CN	0.290	0.273	-4.6
COC(=O)CCC(CO)N=O + water, O → O=NC(CO)CCC(=O)O + methanol, CO	0.216	0.158	-2.7
C=C(CCC(=O)O)N=O + water, O → O=NC(CO)CCC(=O)O	-0.193	0.299	-5.0
ethanol, CCO + O=NCCCC(=O)O → O=NC(CO)CCC(=O)O + methane, C	-0.235	-0.095	1.6
O=NC(Cl)(CO)CCC(=O)O + hydrogen chloride, Cl → O=NC(CO)CCC(=O)O + chlorine, ClCl	1.380	1.330	-22.5
C=CC(CO)N=O + water, O → O=NC(CO)CCO	-0.454	0.053	-0.9
O=CCC(CO)N=O + hydrogen, [H][H] → O=NC(CO)CCO	-0.769	-0.411	6.9
C=C(CCO)N=O + water, O → O=NC(CO)CCO	-0.215	0.277	-4.7
O=NC(Cl)(CO)CCO + hydrogen chloride, Cl → O=NC(CO)CCO + chlorine, ClCl	1.296	1.235	-20.9
O=NC(CCO)C(O)Cl + hydrogen chloride, Cl → O=NC(CO)CCO + chlorine, ClCl	1.336	1.333	-22.5
O=CC(CCO)N=O + hydrogen, [H][H] → O=NC(CO)CCO	-0.890	-0.503	8.5
1-propanol, CCCO + O=NCCO → O=NC(CO)CCO + methane, C	-0.241	-0.136	2.3
ethanol, CCO + O=NCCCO → O=NC(CO)CCO + methane, C	-0.239	-0.112	1.9
O=NC(COc1ccccc1)c1ccc(Cl)cc1[N+](=O)[O-] + water, O → O=NC(COc1ccccc1)c1ccc(Cl)cc1 + nitric acid, O[N+](=O)[O-]	1.070	0.979	-16.6
O=NC(Cl)(COc1ccccc1)c1ccc(Cl)cc1 + hydrogen chloride, Cl → O=NC(COc1ccccc1)c1ccc(Cl)cc1 + chlorine, ClCl	1.135	1.087	-18.4
CCOc1ccccc1 + O=NCc1ccc(Cl)cc1 → O=NC(COc1ccccc1)c1ccc(Cl)cc1 + methane, C	-0.175	-0.032	0.5
O=NC(c1ccc(Cl)cc1)C(Cl)Oc1ccccc1 + hydrogen chloride, Cl → O=NC(COc1ccccc1)c1ccc(Cl)cc1 + chlorine, ClCl	1.311	1.269	-21.4
O=NC(COc1cccc([N+](=O)[O-])c1)c1ccc(Cl)cc1 + water, O → O=NC(COc1ccccc1)c1ccc(Cl)cc1 + nitric acid, O[N+](=O)[O-]	1.326	1.248	-21.1
CC(N=O)c1ccc(Cl)cc1 + anisole, COc1ccccc1 → O=NC(COc1ccccc1)c1ccc(Cl)cc1 + methane, C	-0.186	-0.056	0.9
O=NC(COc1ccccc1)c1ccc(Cl)c(Cl)c1 + hydrogen chloride, Cl → O=NC(COc1ccccc1)c1ccc(Cl)cc1 + chlorine, ClCl	1.164	1.127	-19.1
O=NC(COc1ccc(Cl)cc1)c1ccc(Cl)cc1 + hydrogen chloride, Cl → O=NC(COc1ccccc1)c1ccc(Cl)cc1 + chlorine, ClCl	1.251	1.221	-20.6
C=C(C[SiH3])N=O + hydrogen chloride, Cl → O=NC(C[SiH3])CCl	-0.367	0.090	-1.5
O=NC(Cl)(C[SiH3])CCl + hydrogen chloride, Cl → O=NC(C[SiH3])CCl + chlorine, ClCl	1.273	1.240	-21.0
CC[SiH3] + O=NCCCl → O=NC(C[SiH3])CCl + methane, C	-0.274	-0.171	2.9
O=NC(C[SiH3])C(Cl)Cl + hydrogen chloride, Cl → O=NC(C[SiH3])CCl + chlorine, ClCl	1.083	1.064	-18.0
O=NC(CO)C[SiH3] + hydrogen chloride, Cl → O=NC(C[SiH3])CCl + water, O	-0.225	-0.252	4.3
chloroethane, CCCl + O=NCC[SiH3] → O=NC(C[SiH3])CCl + methane, C	-0.138	-0.035	0.6
O=NC(C[SiH3])c1ccc([N+](=O)[O-])s1 + water, O → O=NC(C[SiH3])c1cccs1 + nitric acid, O[N+](=O)[O-]	1.119	1.052	-17.8
O=NC(C[SiH3])c1cc([N+](=O)[O-])cs1 + water, O → O=NC(C[SiH3])c1cccs1 + nitric acid, O[N+](=O)[O-]	1.201	1.127	-19.1
CC[SiH3] + O=NCc1cccs1 → O=NC(C[SiH3])c1cccs1 + methane, C	-0.308	-0.197	3.3
O=NC(Cl)(C[SiH3])c1cccs1 + hydrogen chloride, Cl → O=NC(C[SiH3])c1cccs1 + chlorine, ClCl	1.219	1.175	-19.9
O=NC(c1cccs1)C([SiH3])Cl + hydrogen chloride, Cl → O=NC(C[SiH3])c1cccs1 + chlorine, ClCl	1.045	1.014	-17.1
O=NC(C[SiH3])c1cc(Cl)cs1 + hydrogen chloride, Cl → O=NC(C[SiH3])c1cccs1 + chlorine, ClCl	1.184	1.158	-19.6
CC(N=O)c1cccs1 + C[SiH3] → O=NC(C[SiH3])c1cccs1 + methane, C	-0.028	0.030	-0.5
O=NC(C[SiH3])c1ccc(Cl)s1 + hydrogen chloride, Cl → O=NC(C[SiH3])c1cccs1 + chlorine, ClCl	1.091	1.069	-18.1
Nc1ccc(CC(N=O)c2cccs2)cc1 + 2 water, O → O=NC(Cc1ccc([N+](=O)[O-])cc1)c1cccs1 + 3 hydrogen, [H][H]	4.739	4.609	-77.9
CCc1ccc([N+](=O)[O-])cc1 + O=NCc1cccs1 → O=NC(Cc1ccc([N+](=O)[O-])cc1)c1cccs1 + methane, C	-0.261	-0.105	1.8
O=NC(Cc1ccc([N+](=O)[O-])cc1[N+](=O)[O-])c1cccs1 + water, O → O=NC(Cc1ccc([N+](=O)[O-])cc1)c1cccs1 + nitric acid, O[N+](=O)[O-]	1.104	1.009	-17.1
O=NC(Cc1ccc([N+](=O)[O-])cc1Cl)c1cccs1 + hydrogen chloride, Cl → O=NC(Cc1ccc([N+](=O)[O-])cc1)c1cccs1 + chlorine, ClCl	1.240	1.199	-20.3
O=NC(Cl)(Cc1ccc([N+](=O)[O-])cc1)c1cccs1 + hydrogen chloride, Cl → O=NC(Cc1ccc([N+](=O)[O-])cc1)c1cccs1 + chlorine, ClCl	1.193	1.141	-19.3
O=NC(Cc1ccc([N+](=O)[O-])cc1)c1ccc(Cl)s1 + hydrogen chloride, Cl → O=NC(Cc1ccc([N+](=O)[O-])cc1)c1cccs1 + chlorine, ClCl	1.057	1.030	-17.4
O=NC(Cc1ccc([N+](=O)[O-])cc1)c1ccc([N+](=O)[O-])s1 + water, O → O=NC(Cc1ccc([N+](=O)[O-])cc1)c1cccs1 + nitric acid, O[N+](=O)[O-]	1.102	1.029	-17.4
CC(N=O)c1cccs1 + Cc1ccc([N+](=O)[O-])cc1 → O=NC(Cc1ccc([N+](=O)[O-])cc1)c1cccs1 + methane, C	-0.111	0.052	-0.9
O=NC(Cc1ccccc1)c1ccc([N+](=O)[O-])cc1 + water, O → O=NC(Cc1ccccc1)c1ccccc1 + nitric acid, O[N+](=O)[O-]	1.316	1.246	-21.1
O=NC(Cc1ccccc1Cl)c1ccccc1 + hydrogen chloride, Cl → O=NC(Cc1ccccc1)c1ccccc1 + chlorine, ClCl	1.299	1.258	-21.3
O=NC(Cl)(Cc1ccccc1)c1ccccc1 + hydrogen chloride, Cl → O=NC(Cc1ccccc1)c1ccccc1 + chlorine, ClCl	1.203	1.151	-19.4
O=NC(Cc1ccccc1)c1ccccc1[N+](=O)[O-] + water, O → O=NC(Cc1ccccc1)c1ccccc1 + nitric acid, O[N+](=O)[O-]	1.166	1.083	-18.3
O=NC(c1ccccc1)C(Cl)c1ccccc1 + hydrogen chloride, Cl → O=NC(Cc1ccccc1)c1ccccc1 + chlorine, ClCl	1.227	1.190	-20.1
ethylbenzene, CCc1ccccc1 + O=NCc1ccccc1 → O=NC(Cc1ccccc1)c1ccccc1 + methane, C	-0.278	-0.136	2.3
O=NC(Cc1cccc(Cl)c1)c1ccccc1 + hydrogen chloride, Cl → O=NC(Cc1ccccc1)c1ccccc1 + chlorine, ClCl	1.283	1.246	-21.1
CC(N=O)c1ccccc1 + toluene, Cc1ccccc1 → O=NC(Cc1ccccc1)c1ccccc1 + methane, C	-0.152	-0.002	0.0
2-ethylfuran, CCc1ccco1 + O=NCOc1ccccc1 → O=NC(Cc1ccco1)Oc1ccccc1 + methane, C	-0.302	-0.182	3.1
CC(N=O)Oc1ccccc1 + 2-methylfuran, Cc1ccco1 → O=NC(Cc1ccco1)Oc1ccccc1 + methane, C	-0.065	0.051	-0.9
O=NC(Cc1occc1Cl)Oc1ccccc1 + hydrogen chloride, Cl → O=NC(Cc1ccco1)Oc1ccccc1 + chlorine, ClCl	1.154	1.115	-18.9
O=NC(Cl)(Cc1ccco1)Oc1ccccc1 + hydrogen chloride, Cl → O=NC(Cc1ccco1)Oc1ccccc1 + chlorine, ClCl	1.175	1.139	-19.3
O=NC(Oc1ccccc1)C(Cl)c1ccco1 + hydrogen chloride, Cl → O=NC(Cc1ccco1)Oc1ccccc1 + chlorine, ClCl	1.076	1.057	-17.9
O=NC(Cc1occc1[N+](=O)[O-])Oc1ccccc1 + water, O → O=NC(Cc1ccco1)Oc1ccccc1 + nitric acid, O[N+](=O)[O-]	1.228	1.137	-19.2
O=NC(Cc1ccco1)Oc1cccc([N+](=O)[O-])c1 + water, O → O=NC(Cc1ccco1)Oc1ccccc1 + nitric acid, O[N+](=O)[O-]	1.308	1.231	-20.8
O=NC(Cc1ccc(Cl)o1)Oc1ccccc1 + hydrogen chloride, Cl → O=NC(Cc1ccco1)Oc1ccccc1 + chlorine, ClCl	1.128	1.103	-18.6
O=NC(Cl)Cc1ccc([N+](=O)[O-])c([N+](=O)[O-])c1 + water, O → O=NC(Cl)Cc1ccc([N+](=O)[O-])cc1 + nitric acid, O[N+](=O)[O-]	0.810	0.738	-12.5
CC(Cl)N=O + Cc1ccc([N+](=O)[O-])cc1 → O=NC(Cl)Cc1ccc([N+](=O)[O-])cc1 + methane, C	-0.078	0.086	-1.5
O=NC(Cl)Cc1ccc([N+](=O)[O-])c(Cl)c1 + hydrogen chloride, Cl → O=NC(Cl)Cc1ccc([N+](=O)[O-])cc1 + chlorine, ClCl	0.956	0.930	-15.7
O=NC(Cl)C(Cl)c1ccc([N+](=O)[O-])cc1 + hydrogen chloride, Cl → O=NC(Cl)Cc1ccc([N+](=O)[O-])cc1 + chlorine, ClCl	1.109	1.093	-18.5
O=NC=Cc1ccc([N+](=O)[O-])cc1 + hydrogen chloride, Cl → O=NC(Cl)Cc1ccc([N+](=O)[O-])cc1	-0.357	0.124	-2.1
O=NC(Cl)Cc1ccc([N+](=O)[O-])cc1[N+](=O)[O-] + water, O → O=NC(Cl)Cc1ccc([N+](=O)[O-])cc1 + nitric acid, O[N+](=O)[O-]	1.053	0.981	-16.6
O=NC(O)Cc1ccc([N+](=O)[O-])cc1 + hydrogen chloride, Cl → O=NC(Cl)Cc1ccc([N+](=O)[O-])cc1 + water, O	0.086	0.059	-1.0
O=NC(Cl)(Cl)Cc1ccc([N+](=O)[O-])cc1 + hydrogen chloride, Cl → O=NC(Cl)Cc1ccc([N+](=O)[O-])cc1 + chlorine, ClCl	1.132	1.098	-18.6